**Conformers, calculated (isolated molecules, atoms numbered as in the SMILES, hydrogens last, ±0.1 kcal/mol)**

CC/C(=N/O)c1ccccc1

{"conformer": "1", "shape": "C1-C2-C3-N4 116°; C3-N4-O5-H17 -176°; C2-C3-C6-C7 127°", "delta_e_kcal_per_mol": 0.00}
{"conformer": "2", "shape": "C1-C2-C3-N4 81°; C3-N4-O5-H17 177°; C2-C3-C6-C7 33°", "delta_e_kcal_per_mol": 1.62}
{"conformer": "3", "shape": "C1-C2-C3-N4 94°; C3-N4-O5-H17 179°; C2-C3-C6-C7 -119°", "delta_e_kcal_per_mol": 1.98}

CC/C(=N/O)c1ccncc1

{"conformer": "1", "shape": "C1-C2-C3-N4 116°; C3-N4-O5-H17 -177°; C2-C3-C6-C7 125°", "delta_e_kcal_per_mol": 0.00}
{"conformer": "2", "shape": "C1-C2-C3-N4 81°; C3-N4-O5-H17 177°; C2-C3-C6-C7 -145°", "delta_e_kcal_per_mol": 1.54}

CC/C(CC#N)=N/O

{"conformer": "1", "shape": "C1-C2-C3-C4 69°; C2-C3-C4-C5 15°; C3-N7-O8-H16 178°", "delta_e_kcal_per_mol": 0.00}
{"conformer": "2", "shape": "C1-C2-C3-C4 -179°; C2-C3-C4-C5 -1°; C3-N7-O8-H16 -180°", "delta_e_kcal_per_mol": 0.15}
{"conformer": "3", "shape": "C1-C2-C3-C4 -179°; C2-C3-C4-C5 63°; C3-N7-O8-H16 179°", "delta_e_kcal_per_mol": 1.05}
{"conformer": "4", "shape": "C1-C2-C3-C4 62°; C2-C3-C4-C5 -97°; C3-N7-O8-H16 -180°", "delta_e_kcal_per_mol": 1.05}

CC/C(CC#N)=N\O

{"conformer": "1", "shape": "C1-C2-C3-C4 -101°; C2-C3-C4-C5 53°; C3-N7-O8-H16 179°", "delta_e_kcal_per_mol": 0.00}
{"conformer": "2", "shape": "C1-C2-C3-C4 92°; C2-C3-C4-C5 59°; C3-N7-O8-H16 -178°", "delta_e_kcal_per_mol": 0.18}
{"conformer": "3", "shape": "C1-C2-C3-C4 95°; C2-C3-C4-C5 -175°; C3-N7-O8-H16 -179°", "delta_e_kcal_per_mol": 1.58}

CC/C(CCN)=N/O

{"conformer": "1", "shape": "C1-C2-C3-C4 72°; C2-C3-C4-C5 104°; C3-C4-C5-N6 -57°; C4-C5-N6-H18 75°; C3-N7-O8-H20 -178°", "delta_e_kcal_per_mol": 0.00}
{"conformer": "2", "shape": "C1-C2-C3-C4 -175°; C2-C3-C4-C5 96°; C3-C4-C5-N6 -180°; C4-C5-N6-H18 58°; C3-N7-O8-H20 -180°", "delta_e_kcal_per_mol": 0.15}
{"conformer": "3", "shape": "C1-C2-C3-C4 -175°; C2-C3-C4-C5 97°; C3-C4-C5-N6 -178°; C4-C5-N6-H18 -68°; C3-N7-O8-H20 -179°", "delta_e_kcal_per_mol": 0.18}
{"conformer": "4", "shape": "C1-C2-C3-C4 73°; C2-C3-C4-C5 97°; C3-C4-C5-N6 -178°; C4-C5-N6-H18 176°; C3-N7-O8-H20 -178°", "delta_e_kcal_per_mol": 0.18}
{"conformer": "5", "shape": "C1-C2-C3-C4 73°; C2-C3-C4-C5 97°; C3-C4-C5-N6 -180°; C4-C5-N6-H18 -60°; C3-N7-O8-H20 -179°", "delta_e_kcal_per_mol": 0.19}

CC/C(CCN)=N\O

{"conformer": "1", "shape": "C1-C2-C3-C4 97°; C2-C3-C4-C5 77°; C3-C4-C5-N6 66°; C4-C5-N6-H18 -53°; C3-N7-O8-H20 -180°", "delta_e_kcal_per_mol": 0.00}
{"conformer": "2", "shape": "C1-C2-C3-C4 97°; C2-C3-C4-C5 77°; C3-C4-C5-N6 71°; C4-C5-N6-H18 -51°; C3-N7-O8-H20 180°", "delta_e_kcal_per_mol": 0.54}
{"conformer": "3", "shape": "C1-C2-C3-C4 -103°; C2-C3-C4-C5 59°; C3-C4-C5-N6 58°; C4-C5-N6-H18 55°; C3-N7-O8-H20 178°", "delta_e_kcal_per_mol": 0.62}
{"conformer": "4", "shape": "C1-C2-C3-C4 97°; C2-C3-C4-C5 76°; C3-C4-C5-N6 -174°; C4-C5-N6-H18 178°; C3-N7-O8-H20 -179°", "delta_e_kcal_per_mol": 0.73}
{"conformer": "5", "shape": "C1-C2-C3-C4 97°; C2-C3-C4-C5 77°; C3-C4-C5-N6 -177°; C4-C5-N6-H18 -58°; C3-N7-O8-H20 -179°", "delta_e_kcal_per_mol": 0.83}